**Computed electron affinities of radicals (gas phase, 298.15 K, machine-learned potential, ±0.5 kcal/mol)**

| radical | anion | electron affinity (kcal/mol) |
| --- | --- | --- |
| [SiH3]C1CN=N[N]1 | [SiH3]C1CN=N[N-]1 | 49.8 |
| c1ccc(C2CN=N[N]2)cc1 | c1ccc(C2CN=N[N-]2)cc1 | 53.2 |
| O=[N+]([O-])c1ccc(C2CN=N[N]2)cc1 | O=[N+]([O-])c1ccc(C2CN=N[N-]2)cc1 | 63.1 |
| [O]B(O)N1CCN=N1 | [O-]B(O)N1CCN=N1 | 81.8 |